# Conformers, calculated (gas phase, atoms numbered as in the SMILES, hydrogens last, machine-learned potential, ±0.4 kJ/mol)

## C[C@H]1N(C)CC[C@]1(OC(F)(F)F)[C@@H](Cl)CO

conformer	shape	relative energy (kJ/mol)
1	C6-C7-O8-C9 -69°; C7-O8-C9-F10 39°; C6-C7-C13-Cl14 -178°; C7-C13-C15-O16 168°; C13-C15-O16-H31 62°	0.0
2	C6-C7-O8-C9 6°; C7-O8-C9-F10 53°; C6-C7-C13-Cl14 52°; C7-C13-C15-O16 170°; C13-C15-O16-H31 63°	2.9
3	C6-C7-O8-C9 -177°; C7-O8-C9-F10 -44°; C6-C7-C13-Cl14 -164°; C7-C13-C15-O16 -72°; C13-C15-O16-H31 49°; hydrogen bond O16-H···N3 1.80 Å	5.1
4	C6-C7-O8-C9 -3°; C7-O8-C9-F10 71°; C6-C7-C13-Cl14 82°; C7-C13-C15-O16 83°; C13-C15-O16-H31 -18°; hydrogen bond O16-H···N3 2.02 Å	9.7
5	C6-C7-O8-C9 179°; C7-O8-C9-F10 -32°; C6-C7-C13-Cl14 67°; C7-C13-C15-O16 168°; C13-C15-O16-H31 63°	9.8

## C[C@H]1N(C)CC[C@@]1(OC(F)(F)F)[C@H](Cl)CO

conformer	shape	relative energy (kJ/mol)
1	C6-C7-O8-C9 45°; C7-O8-C9-F10 154°; C6-C7-C13-Cl14 -164°; C7-C13-C15-O16 -51°; C13-C15-O16-H31 75°; hydrogen bond O16-H···N3 1.93 Å	0.0
2	C6-C7-O8-C9 -80°; C7-O8-C9-F10 48°; C6-C7-C13-Cl14 -176°; C7-C13-C15-O16 65°; C13-C15-O16-H31 -66°; hydrogen bond O16-H···N3 1.87 Å	2.1
3	C6-C7-O8-C9 -169°; C7-O8-C9-F10 70°; C6-C7-C13-Cl14 57°; C7-C13-C15-O16 -177°; C13-C15-O16-H31 -59°	4.8
4	C6-C7-O8-C9 -15°; C7-O8-C9-F10 -49°; C6-C7-C13-Cl14 57°; C7-C13-C15-O16 66°; C13-C15-O16-H31 65°	6.3
5	C6-C7-O8-C9 -62°; C7-O8-C9-F10 170°; C6-C7-C13-Cl14 -54°; C7-C13-C15-O16 -169°; C13-C15-O16-H31 -64°	8.5

## C#CCCC(=N)OCOc1ccccc1

conformer	shape	relative energy (kJ/mol)
1	C2-C3-C4-C5 -58°; C3-C4-C5-N6 125°; C4-C5-O7-C8 169°; C5-O7-C8-O9 -75°; O7-C8-O9-C10 -68°	0.0
2	C2-C3-C4-C5 -180°; C3-C4-C5-N6 112°; C4-C5-O7-C8 168°; C5-O7-C8-O9 -79°; O7-C8-O9-C10 -69°	0.2
3	C2-C3-C4-C5 178°; C3-C4-C5-N6 -120°; C4-C5-O7-C8 -178°; C5-O7-C8-O9 178°; O7-C8-O9-C10 -75°	1.5
4	C2-C3-C4-C5 62°; C3-C4-C5-N6 -120°; C4-C5-O7-C8 -178°; C5-O7-C8-O9 -180°; O7-C8-O9-C10 77°	1.7
5	C2-C3-C4-C5 180°; C3-C4-C5-N6 -119°; C4-C5-O7-C8 175°; C5-O7-C8-O9 -81°; O7-C8-O9-C10 -74°	2.8

## C/C(=C\C(F)(F)F)c1ccco1

conformer	shape	relative energy (kJ/mol)
1	C2-C3-C4-F5 -60°; C1-C2-C8-C9 0°	0.0
2	C2-C3-C4-F5 -60°; C1-C2-C8-C9 180°	7.4

## C[S@](=O)CC(=O)/C=C/C1CCC1

conformer	shape	relative energy (kJ/mol)
1	C1-S2-C4-C5 40°; S2-C4-C5-O6 -97°; C4-C5-C7-C8 -7°; C7-C8-C9-C10 -136°	0.0
2	C1-S2-C4-C5 -69°; S2-C4-C5-O6 99°; C4-C5-C7-C8 3°; C7-C8-C9-C10 -126°	6.2
3	C1-S2-C4-C5 -176°; S2-C4-C5-O6 113°; C4-C5-C7-C8 -175°; C7-C8-C9-C10 -128°	10.6

## C=CCC[C@](O)(OC)c1ccc(OC)cc1

conformer	shape	relative energy (kJ/mol)
1	C1-C2-C3-C4 121°; C2-C3-C4-C5 -69°; C3-C4-C5-O6 66°; C4-C5-O6-H24 -51°; C4-C5-O7-C8 178°	0.0
2	C1-C2-C3-C4 1°; C2-C3-C4-C5 177°; C3-C4-C5-O6 -61°; C4-C5-O6-H24 -55°; C4-C5-O7-C8 -178°	3.2
3	C1-C2-C3-C4 109°; C2-C3-C4-C5 67°; C3-C4-C5-O6 -66°; C4-C5-O6-H24 -47°; C4-C5-O7-C8 179°	6.0
4	C1-C2-C3-C4 131°; C2-C3-C4-C5 -83°; C3-C4-C5-O6 -63°; C4-C5-O6-H24 -55°; C4-C5-O7-C8 -179°	7.8
5	C1-C2-C3-C4 -127°; C2-C3-C4-C5 51°; C3-C4-C5-O6 40°; C4-C5-O6-H24 -61°; C4-C5-O7-C8 177°	7.9